Reaction energies (computed, gas phase, 298.15 K, ±2 kJ/mol)

reaction: type, heat of reaction (kJ/mol)
CC(Br)CC1CSCS1 -> C=CCC1CSCS1 + Br: reverse of the addition of hydrogen bromide to the C=C bond, 85
BrCCCC1CSCS1 -> C=CCC1CSCS1 + Br: reverse of the addition of hydrogen bromide to the C=C bond, 71